# Geometry, calculated (gas phase, Å, at the energy minimum)

26
C11H10N2O3
H -2.7789 -0.3169 4.0455
O -0.7212 0.0266 3.6251
C 0.3503 -0.5088 -2.5717
C -1.7947 -0.3793 4.4913
N -1.2833 -2.3268 3.0146
O 2.0824 2.2334 -5.0624
H -1.5070 -2.9989 1.1417
H 1.4585 2.9717 -1.3189
C -0.8602 -1.3618 3.9561
H 0.0369 -1.4806 -2.9286
H -1.7052 -0.0480 5.5171
C -0.5105 -1.0913 1.0063
C 0.9282 0.3892 -3.4570
H 1.0767 0.1484 -4.4974
C 1.3194 1.6270 -2.9751
H -0.0802 -1.7397 4.6064
C 1.1472 1.9927 -1.6468
O 2.2568 3.6761 -3.4552
C 0.5716 1.0832 -0.7764
C 0.1708 -0.1833 -1.2231
C -0.4298 -1.1759 -0.3328
N 1.9325 2.5854 -3.9015
H -0.8310 -2.0606 -0.8182
H 0.4236 1.3650 0.2560
C -1.1328 -2.1799 1.7547
H -0.1202 -0.2466 1.5504
SMILES: O=[N+]([O-])c1ccc(/C=C/C=N\[C@@H]2CO2)cc1

26
C11H10N2O3
H 1.2303 -3.2976 -0.2280
N 2.0957 2.4822 0.9239
O -4.0171 -1.9932 -1.8293
H 2.4380 4.2074 -0.2075
H -0.7330 -4.0128 -1.5785
H 2.8917 0.2994 1.9770
C 1.5764 1.3493 0.6384
H 2.0120 -1.8889 1.7178
N -3.0245 -2.7053 -1.8491
C 1.6322 3.6106 0.2003
H -0.2317 3.8061 1.3267
C -0.8357 -0.6832 0.3852
H 0.2581 5.3288 0.4122
H 0.8230 1.2583 -0.1421
H -2.8383 -0.4938 -0.3978
C 1.5070 -1.0755 1.2103
H -0.8901 0.2285 0.9615
C -0.7406 -3.0871 -1.0260
C 0.3460 -2.6768 -0.2705
C -1.9356 -1.0825 -0.3596
C 0.3773 4.2635 0.5569
C 2.0292 0.1570 1.3393
C 0.3251 -1.4632 0.4269
O -2.9258 -3.7489 -2.4774
O 0.4945 3.4936 -0.6513
C -1.8643 -2.2759 -1.0594
SMILES: O=[N+]([O-])c1ccc(/C=C\C=N\[C@@H]2CO2)cc1

24
C10H9FN2O2
N -0.7152 -0.7935 -4.2370
C 0.8227 -0.4439 2.4074
H 0.1644 -1.1796 -1.5809
H 1.3339 -1.2784 2.8603
H -0.8573 -2.7760 -4.6737
O 1.4549 -0.3119 5.0351
C -0.3519 -0.2676 -1.8277
H 0.7129 -1.3101 0.4664
C -0.8090 -0.0573 -3.2006
H -1.0145 2.5932 0.8812
C -0.1960 0.6464 0.4991
H -1.3134 0.8954 -3.3591
H 0.7137 -2.0096 -5.0244
C -0.4992 1.7448 1.3106
N 0.8866 0.6767 4.5953
H -1.1090 1.5842 -1.2244
C 0.4690 -0.4477 1.0694
H -0.3754 2.6095 3.2868
F 0.4109 -2.6014 -3.1359
C -0.1498 1.7669 2.6530
C -0.5850 0.6867 -0.9101
O 0.6114 1.6726 5.2482
C -0.1124 -2.0668 -4.3170
C 0.5078 0.6674 3.1779
SMILES: O=[N+]([O-])c1ccc(/C=C/C=N\CF)cc1

28
C13H10N2O3
N 1.3471 -1.0119 -2.4292
H 1.8844 0.6972 -1.3648
H -0.4639 -1.1912 -0.6164
H -0.3328 2.3247 2.4555
C -1.0466 1.5146 2.5189
H -2.0335 2.3026 4.2713
C 2.6406 -1.6041 -4.4434
C -2.8789 -0.5729 2.6753
C 3.7593 -0.9829 -5.0741
O -4.6809 -0.4823 4.6927
O -3.8780 1.3743 5.4693
C -1.9312 -0.5575 1.6672
C -1.0000 0.4863 1.5705
H 4.2752 -1.3018 -5.9615
O 3.2032 0.2193 -3.2711
C 2.3383 -0.8405 -3.3550
N -3.8931 0.4519 4.6670
C 4.0547 0.1090 -4.3255
H 0.6984 1.3873 0.5810
C 0.0162 0.5451 0.5238
C -2.8925 0.4671 3.5954
H 2.1152 -2.4944 -4.7372
H 4.8051 0.8735 -4.4038
C -1.9895 1.5152 3.5360
C 1.2217 -0.1625 -1.4689
H -3.6006 -1.3695 2.7616
H -1.9152 -1.3672 0.9527
C 0.1775 -0.3293 -0.4873
SMILES: O=[N+]([O-])c1ccc(/C=C/C=N/c2ccco2)cc1

28
C13H10N2O3
C -2.9136 3.3076 0.2049
H -2.9597 3.6359 -0.8167
C 0.7429 -1.7796 1.5566
H 1.2320 -3.7846 -0.1233
C 2.1895 -1.5197 -2.4185
H -4.1381 4.6037 1.4446
N 2.6883 -1.4452 -3.7962
C -0.8195 0.1601 1.5971
C 1.5541 -0.4228 -0.3989
O -2.1363 2.2180 0.4436
O 2.9236 -0.3366 -4.2540
N -1.5314 0.9263 2.3509
H -0.3616 -1.1534 3.2268
C 1.2393 -1.6582 0.1801
O 2.8373 -2.4964 -4.4018
C -3.4803 3.7587 1.3519
C 1.4496 -2.8233 -0.5682
C -2.2139 1.9697 1.7894
C 2.0256 -0.3456 -1.7012
C -3.0253 2.8885 2.3869
H -0.7595 0.3135 0.5221
C 1.9152 -2.7641 -1.8719
H 1.1082 -2.6399 2.1048
C -0.1183 -0.9586 2.1904
H 2.0698 -3.6533 -2.4620
H 2.2762 0.5987 -2.1575
H -3.2549 2.9187 3.4362
H 1.4609 0.4817 0.1840
SMILES: O=[N+]([O-])c1ccc(/C=C\C=N\c2ccco2)cc1

21
C9H7BrN2O2
H 4.4781 2.2030 2.6499
C 0.1689 0.1484 -0.5383
C 0.0866 -0.7109 -1.6369
H 1.2314 0.4049 1.7533
H 0.9687 -0.8725 -2.2385
C 3.5517 1.6832 2.4676
H -0.9174 1.1069 1.0506
C -2.1722 -0.2175 -0.0726
Br 2.7589 1.0387 4.0448
C -0.9695 0.4028 0.2323
C 1.7956 0.8481 0.9309
H -1.1887 -2.0288 -2.7705
N -3.4830 -1.7543 -1.4689
C 3.0379 1.5280 1.2441
O -3.4916 -2.5328 -2.4113
H -3.0659 -0.0319 0.5016
C -2.2161 -1.0913 -1.1472
H 3.5823 1.9442 0.4064
O -4.4540 -1.4905 -0.7744
N 1.4028 0.7717 -0.2854
C -1.1045 -1.3495 -1.9375
SMILES: O=[N+]([O-])c1ccc(/N=C/C=C\Br)cc1